## Dissociation curves, calculated (gas phase, molecules kept rigid in the shapes that they have in contact, zero with the same shapes far apart, from a machine-learned potential, ±0.004 eV)

### C=CCC(C)=O and FC(F)F, O···C

distance (Å): interaction energy (eV)
2.78: -0.092
2.98: -0.192
3.18: -0.214
3.38: -0.202
3.58: -0.178
3.88: -0.139
4.18: -0.107
4.68: -0.069
5.18: -0.046
6.18: -0.023
7.18: -0.013
9.18: -0.006

### [SiH4] and [SiH4], Si···Si

3.64: -0.018
3.84: -0.039
4.04: -0.044
4.24: -0.041
4.44: -0.035
4.74: -0.026
5.04: -0.019
5.54: -0.011
6.04: -0.006
7.04: -0.003
8.04: -0.001
10.04: 0.000

### Cc1ccccc1 and [H][H], C···H

2.61: -0.023
2.81: -0.044
3.01: -0.049
3.21: -0.046
3.41: -0.041
3.71: -0.032
4.01: -0.024
4.51: -0.014
5.01: -0.009
6.01: -0.003
7.01: -0.001
9.01: 0.000

### N#CC=N and OC=O, N···H

1.49: -0.140
1.69: -0.344
1.89: -0.388
2.09: -0.364
2.29: -0.316
2.59: -0.237
2.89: -0.172
3.39: -0.099
3.89: -0.058
4.89: -0.023
5.89: -0.009
7.89: -0.002

### N[C@@H](O)C[SiH3] and CC(C)=O, O···C

2.58: -0.167
2.78: -0.286
2.98: -0.314
3.18: -0.298
3.38: -0.264
3.68: -0.208
3.98: -0.159
4.48: -0.102
4.98: -0.067
5.98: -0.032
6.98: -0.018
8.98: -0.007

### CCO and CC(C)=O, H···O

1.53: -0.105
1.73: -0.266
1.93: -0.301
2.13: -0.283
2.33: -0.246
2.63: -0.189
2.93: -0.140
3.43: -0.086
3.93: -0.055
4.93: -0.025
5.93: -0.013
7.93: -0.005